**Vibrations of COC(=O)N1C[C@H](SC)C[C@H]2CCCSC[C@]21NN, C12H23N3O2S2, calculated (isolated molecules, harmonic)**

Frequencies (harmonic, cm-1): 34, 47, 53, 66, 100, 104, 123, 134, 147, 161, 171, 179, 196, 213, 236, 264, 269, 294, 311, 322, 343, 356, 362, 372, 399, 414, 455, 477, 485, 533, 610, 668, 671, 687, 741, 757, 768, 782, 794, 827, 843, 869, 881, 897, 905, 918, 940, 952, 975, 991, 993, 1000, 1032, 1054, 1075, 1106, 1119, 1133, 1147, 1151, 1181, 1188, 1196, 1209, 1220, 1230, 1238, 1255, 1265, 1282, 1293, 1308, 1311, 1321, 1337, 1342, 1360, 1367, 1386, 1392, 1400, 1408, 1412, 1453, 1466, 1478, 1483, 1487, 1490, 1492, 1495, 1506, 1510, 1514, 1528, 1680, 1762, 3015, 3020, 3024, 3030, 3035, 3042, 3046, 3064, 3066, 3071, 3078, 3081, 3100, 3109, 3132, 3146, 3149, 3166, 3173, 3193, 3450, 3564, 3574
Zero-point energy: 947.9 kJ/mol
Entropy at 298.15 K (vibrations below 60 cm^-1 counted as 60): 609.8 J/(mol K)
Rotational constants (GHz): 0.392, 0.253, 0.197